**Conformers, computed (isolated molecules, atoms numbered as in the SMILES, hydrogens last, machine-learned potential, ±0.4 kJ/mol)**

**C=CCC(=O)O[C@H](C)Cc1ccc([N+](=O)[O-])cc1**

| conformer | shape | relative energy (kJ/mol) |
| --- | --- | --- |
| 1 | C1-C2-C3-C4 -127°; C2-C3-C4-O5 -13°; C3-C4-O6-C7 179°; C4-O6-C7-C8 -157°; O6-C7-C9-C10 -170° | 0.0 |
| 2 | C1-C2-C3-C4 127°; C2-C3-C4-O5 16°; C3-C4-O6-C7 -179°; C4-O6-C7-C8 -158°; O6-C7-C9-C10 -169° | 0.1 |
| 3 | C1-C2-C3-C4 114°; C2-C3-C4-O5 -108°; C3-C4-O6-C7 -176°; C4-O6-C7-C8 -157°; O6-C7-C9-C10 -169° | 0.5 |
| 4 | C1-C2-C3-C4 130°; C2-C3-C4-O5 22°; C3-C4-O6-C7 -176°; C4-O6-C7-C8 -85°; O6-C7-C9-C10 -64° | 1.1 |
| 5 | C1-C2-C3-C4 -128°; C2-C3-C4-O5 -17°; C3-C4-O6-C7 -180°; C4-O6-C7-C8 -85°; O6-C7-C9-C10 -62° | 1.2 |

**CC(=O)C[C@H](C(=O)O)c1ccc(C)cc1**

| conformer | shape | relative energy (kJ/mol) |
| --- | --- | --- |
| 1 | C1-C2-C4-C5 168°; C2-C4-C5-C6 -62°; C4-C5-C6-O7 -27°; C5-C6-O8-H22 178°; C4-C5-C9-C10 65° | 0.0 |
| 2 | C1-C2-C4-C5 -159°; C2-C4-C5-C6 -168°; C4-C5-C6-O7 -19°; C5-C6-O8-H22 177°; C4-C5-C9-C10 70° | 4.2 |
| 3 | C1-C2-C4-C5 -156°; C2-C4-C5-C6 -168°; C4-C5-C6-O7 -20°; C5-C6-O8-H22 177°; C4-C5-C9-C10 69° | 4.2 |
| 4 | C1-C2-C4-C5 -128°; C2-C4-C5-C6 -175°; C4-C5-C6-O7 -24°; C5-C6-O8-H22 177°; C4-C5-C9-C10 70° | 5.5 |
| 5 | C1-C2-C4-C5 172°; C2-C4-C5-C6 -58°; C4-C5-C6-O7 152°; C5-C6-O8-H22 -179°; C4-C5-C9-C10 -117° | 8.6 |

**CC(=O)CCC(=N)[N+](=O)[O-]**

| conformer | shape | relative energy (kJ/mol) |
| --- | --- | --- |
| 1 | C1-C2-C4-C5 -161°; C2-C4-C5-C6 68°; C4-C5-C6-N7 5°; C5-C6-N8-O9 177°; hydrogen bond N7-H···O9 2.16 Å | 0.0 |
| 2 | C1-C2-C4-C5 -180°; C2-C4-C5-C6 180°; C4-C5-C6-N7 1°; C5-C6-N8-O9 -180°; hydrogen bond N7-H···O9 2.14 Å | 4.7 |
| 3 | C1-C2-C4-C5 174°; C2-C4-C5-C6 176°; C4-C5-C6-N7 0°; C5-C6-N8-O9 178°; hydrogen bond N7-H···O9 2.14 Å | 4.8 |
| 4 | C1-C2-C4-C5 -178°; C2-C4-C5-C6 178°; C4-C5-C6-N7 -104°; C5-C6-N8-O9 -178°; hydrogen bond N7-H···O9 2.15 Å | 7.1 |

**COC[C@](O)(OC)c1ccco1**

| conformer | shape | relative energy (kJ/mol) |
| --- | --- | --- |
| 1 | C1-O2-C3-C4 91°; O2-C3-C4-O5 46°; C3-C4-O5-H18 -36°; C3-C4-O6-C7 -179°; C3-C4-C8-C9 -111°; hydrogen bond O5-H···O2 2.10 Å | 0.0 |
| 2 | C1-O2-C3-C4 -179°; O2-C3-C4-O5 48°; C3-C4-O5-H18 -40°; C3-C4-O6-C7 -179°; C3-C4-C8-C9 -115°; hydrogen bond O5-H···O2 2.08 Å | 2.8 |
| 3 | C1-O2-C3-C4 91°; O2-C3-C4-O5 44°; C3-C4-O5-H18 -32°; C3-C4-O6-C7 168°; C3-C4-C8-C9 93°; hydrogen bond O5-H···O2 2.07 Å | 6.0 |
| 4 | C1-O2-C3-C4 178°; O2-C3-C4-O5 -50°; C3-C4-O5-H18 34°; C3-C4-O6-C7 -179°; C3-C4-C8-C9 -124°; hydrogen bond O5-H···O2 2.09 Å | 6.2 |
| 5 | C1-O2-C3-C4 178°; O2-C3-C4-O5 -59°; C3-C4-O5-H18 57°; C3-C4-O6-C7 172°; C3-C4-C8-C9 81° | 14.0 |

**O=C1[C@H](CO)CC[C@H]1c1ccc(Cl)cc1**

| conformer | shape | relative energy (kJ/mol) |
| --- | --- | --- |
| 1 | C2-C3-C4-O5 66°; C3-C4-O5-H19 -53°; C7-C8-C9-C10 176°; hydrogen bond O5-H···O1 2.09 Å | 0.0 |
| 2 | C2-C3-C4-O5 66°; C3-C4-O5-H19 -47°; C7-C8-C9-C10 179°; hydrogen bond O5-H···O1 2.06 Å | 5.3 |
| 3 | C2-C3-C4-O5 -64°; C3-C4-O5-H19 160°; C7-C8-C9-C10 179° | 5.3 |
| 4 | C2-C3-C4-O5 177°; C3-C4-O5-H19 -177°; C7-C8-C9-C10 -5° | 8.6 |
| 5 | C2-C3-C4-O5 -64°; C3-C4-O5-H19 169°; C7-C8-C9-C10 5° | 8.8 |

**O=C1[C@H](CO)CC[C@@H]1c1ccc(Cl)cc1**

| conformer | shape | relative energy (kJ/mol) |
| --- | --- | --- |
| 1 | C2-C3-C4-O5 66°; C3-C4-O5-H19 -54°; C7-C8-C9-C10 -9°; hydrogen bond O5-H···O1 2.10 Å | 0.0 |
| 2 | C2-C3-C4-O5 66°; C3-C4-O5-H19 -47°; C7-C8-C9-C10 0°; hydrogen bond O5-H···O1 2.06 Å | 2.7 |
| 3 | C2-C3-C4-O5 -64°; C3-C4-O5-H19 167°; C7-C8-C9-C10 -1° | 6.7 |
| 4 | C2-C3-C4-O5 177°; C3-C4-O5-H19 -178°; C7-C8-C9-C10 173° | 8.4 |
| 5 | C2-C3-C4-O5 -180°; C3-C4-O5-H19 -70°; C7-C8-C9-C10 0° | 9.9 |